## Tautomeric equilibria, calculated (isolated molecules, 298.15 K, from a machine-learned potential, ±2 kJ/mol)

tautomer A,tautomer B,ΔH (A to B) (kJ/mol),ΔG (A to B) (kJ/mol)
CC(C)COC=CC=C(O)O,CC(C)COC=CCC(=O)O,-74,-77